Calculated enthalpies of homolysis (gas phase, 298.15 K, ±0.019 eV)

CC(=N)[Si](C)(C)C:

| bond | radicals formed | enthalpy of homolysis (eV) |
| --- | --- | --- |
| C-C | methyl radical ([CH3]) + C[Si](C)(C)[C]=N | 3.504 |
| C-Si | C[C]=N + C[Si](C)C | 3.616 |
| N-H | CC(=[N])[Si](C)(C)C + hydrogen atom ([H]) | 3.623 |
| C-H | [CH2]C(=N)[Si](C)(C)C + hydrogen atom ([H]) | 3.979 |
| C-Si | CC(=N)[Si](C)C + methyl radical ([CH3]) | 4.057 |
| C-H | [CH2][Si](C)(C)C(C)=N + hydrogen atom ([H]) | 4.378 |

Nc1cnc(O)[nH]1:

| bond | radicals formed | enthalpy of homolysis (eV) |
| --- | --- | --- |
| O-H | Nc1cnc([O])[nH]1 + hydrogen atom ([H]) | 3.108 |
| N-H | NC1=CN=C(O)[N]1 + hydrogen atom ([H]) | 3.190 |
| N-H | [NH]c1cnc(O)[nH]1 + hydrogen atom ([H]) | 3.352 |
| C-N | amino radical ([NH2]) + Oc1nc[c][nH]1 | 4.731 |
| C-H | Nc1[c]nc(O)[nH]1 + hydrogen atom ([H]) | 5.117 |
| C-O | Nc1cn[c][nH]1 + hydroxyl radical ([OH]) | 5.125 |

FC1CNSC1:

| bond | radicals formed | enthalpy of homolysis (eV) |
| --- | --- | --- |
| N-H | FC1C[N]SC1 + hydrogen atom ([H]) | 3.494 |
| C-H | FC1[CH]SNC1 + hydrogen atom ([H]) | 3.940 |
| C-H | FC1[CH]NSC1 + hydrogen atom ([H]) | 4.134 |
| C-H | F[C]1CNSC1 + hydrogen atom ([H]) | 4.390 |
| C-F | fluorine atom ([F]) + [CH]1CNSC1 | 4.930 |

chloromethylcyclopentane (ClCC1CCCC1):

| bond | radicals formed | enthalpy of homolysis (eV) |
| --- | --- | --- |
| C-Cl | chlorine atom ([Cl]) + [CH2]C1CCCC1 | 3.691 |
| C-C | [CH2]Cl + [CH]1CCCC1 | 3.708 |
| C-H | ClC[C]1CCCC1 + hydrogen atom ([H]) | 4.027 |
| C-H | ClCC1C[CH]CC1 + hydrogen atom ([H]) | 4.172 |
| C-H | ClCC1[CH]CCC1 + hydrogen atom ([H]) | 4.215 |
| C-H | Cl[CH]C1CCCC1 + hydrogen atom ([H]) | 4.226 |

COC(C)=NCC(C)C:

| bond | radicals formed | enthalpy of homolysis (eV) |
| --- | --- | --- |
| C-O | methyl radical ([CH3]) + CC([O])=NCC(C)C | 3.112 |
| C-C | [CH2]N=C(C)OC + isopropyl radical (C[CH]C) | 3.369 |
| C-N | COC(C)=[N] + [CH2]C(C)C | 3.504 |
| C-H | COC(C)=N[CH]C(C)C + hydrogen atom ([H]) | 3.827 |
| C-C | C[CH]CN=C(C)OC + methyl radical ([CH3]) | 3.885 |
| C-C | CO[C]=NCC(C)C + methyl radical ([CH3]) | 4.113 |
| C-H | [CH2]C(=NCC(C)C)OC + hydrogen atom ([H]) | 4.139 |
| C-O | methoxy radical (C[O]) + C[C]=NCC(C)C | 4.158 |
| C-H | COC(C)=NC[C](C)C + hydrogen atom ([H]) | 4.253 |
| C-H | [CH2]OC(C)=NCC(C)C + hydrogen atom ([H]) | 4.288 |
| C-H | [CH2]C(C)CN=C(C)OC + hydrogen atom ([H]) | 4.409 |

CN(C)COCC1CC1:

| bond | radicals formed | enthalpy of homolysis (eV) |
| --- | --- | --- |
| C-N | methyl radical ([CH3]) + C[N]COCC1CC1 | 3.458 |
| C-N | C[N]C + [CH2]OCC1CC1 | 3.476 |
| C-O | [CH2]N(C)C + [O]CC1CC1 | 3.501 |
| C-O | CN(C)C[O] + [CH2]C1CC1 | 3.568 |
| C-H | [CH2]N(C)COCC1CC1 + hydrogen atom ([H]) | 4.016 |
| C-H | CN(C)CO[CH]C1CC1 + hydrogen atom ([H]) | 4.030 |
| C-H | CN(C)[CH]OCC1CC1 + hydrogen atom ([H]) | 4.063 |
| C-C | [CH2]OCN(C)C + [CH]1CC1 | 4.126 |
| C-H | CN(C)COC[C]1CC1 + hydrogen atom ([H]) | 4.669 |
| C-H | CN(C)COCC1[CH]C1 + hydrogen atom ([H]) | 4.719 |

CC(C)CC(=O)F:

| bond | radicals formed | enthalpy of homolysis (eV) |
| --- | --- | --- |
| C-C | isopropyl radical (C[CH]C) + [CH2]C(=O)F | 3.683 |
| C-C | methyl radical ([CH3]) + C[CH]CC(=O)F | 3.873 |
| C-H | CC(C)[CH]C(=O)F + hydrogen atom ([H]) | 4.087 |
| C-C | [CH2]C(C)C + O=[C]F | 4.224 |
| C-H | C[C](C)CC(=O)F + hydrogen atom ([H]) | 4.241 |
| C-H | [CH2]C(C)CC(=O)F + hydrogen atom ([H]) | 4.425 |
| C-F | CC(C)C[C]=O + fluorine atom ([F]) | 5.284 |